# Reaction energies (calculated, isolated molecules, 298.15 K, ±0.03 eV)

{"reaction": "N#CC1CCC(S)CC1 + O (water) = NC(=O)C1CCC(S)CC1", "heat_of_reaction_ev": -0.722}
{"reaction": "NCC1NC1Cl + ClCl (chlorine) = NCC1(Cl)NC1Cl + Cl (hydrogen chloride)", "heat_of_reaction_ev": -1.311}
{"reaction": "COCC(C)CN + C (methane) = CCCOC + CCN (ethylamine)", "heat_of_reaction_ev": 0.187}
{"reaction": "BrCc1ccccc1 + C (methane) = CBr (bromomethane) + Cc1ccccc1 (toluene)", "heat_of_reaction_ev": 0.152}
{"reaction": "COC1CCNCN1 + ClCl (chlorine) = COC1CCNC(Cl)N1 + Cl (hydrogen chloride)", "heat_of_reaction_ev": -1.583}
{"reaction": "N#CCOCC(=O)O + ClCl (chlorine) = N#CCOC(Cl)C(=O)O + Cl (hydrogen chloride)", "heat_of_reaction_ev": -1.115}